Relaxed molecules, computed positions (Å). Atoms in the order of the SMILES, hydrogens last

N#Cc1ccc(C2CCCC2)cc1

atom x y z
N1 -5.497 -0.965 2.165
C2 -4.449 -0.826 1.694
C3 -3.149 -0.653 1.112
C4 -2.242 0.240 1.687
C5 -0.988 0.405 1.122
C6 -0.610 -0.309 -0.019
C7 0.750 -0.130 -0.631
C8 1.926 -0.453 0.296
C9 3.147 0.140 -0.423
C10 2.591 1.261 -1.337
C11 1.081 1.299 -1.073
C12 -1.529 -1.197 -0.578
C13 -2.790 -1.374 -0.025
H14 -2.527 0.796 2.569
H15 -0.296 1.100 1.576
H16 0.816 -0.782 -1.508
H17 2.021 -1.519 0.498
H18 1.769 0.048 1.254
H19 3.884 0.516 0.285
H20 3.642 -0.624 -1.021
H21 3.061 2.224 -1.143
H22 2.780 1.021 -2.383
H23 0.500 1.619 -1.937
H24 0.855 1.985 -0.253
H25 -1.252 -1.759 -1.461
H26 -3.494 -2.063 -0.466

COC[C@](O)(OC)C(N)=O

atom x y z
C1 -1.235 -2.059 -1.156
O2 -1.229 -0.650 -1.334
C3 0.065 -0.103 -1.492
C4 0.656 0.448 -0.199
O5 1.939 0.893 -0.479
O6 0.643 -0.611 0.725
C7 1.194 -0.285 1.992
C8 -0.137 1.651 0.367
N9 -1.453 1.451 0.524
O10 0.456 2.675 0.669
H11 -0.693 -2.344 -0.256
H12 -0.790 -2.551 -2.023
H13 -2.276 -2.358 -1.073
H14 0.765 -0.849 -1.874
H15 -0.003 0.714 -2.209
H16 1.994 1.781 -0.091
H17 2.223 0.058 1.891
H18 0.602 0.482 2.497
H19 1.171 -1.199 2.577
H20 -2.019 2.219 0.840
H21 -1.871 0.637 0.103